Computed bond lengths and angles (isolated molecules, atoms numbered as in the SMILES, hydrogens last)

CC(=O)N[C@H]1CCC[C@H](S(=O)(=O)Nc2cnccc2S(N)(=O)=O)C1

bond,length (Å)
C1-C2,1.505
C2=O3,1.229
C2-N4,1.348
N4-C5,1.461
C5-C6,1.525
C6-C7,1.528
C7-C8,1.527
C8-C9,1.526
C9-S10,1.780
S10=O11,1.427
S10=O12,1.425
S10-N13,1.651
N13-C14,1.402
C14:C15,1.410
C15:N16,1.326
N16:C17,1.338
C17:C18,1.381
C18:C19,1.394
C19-S20,1.775
S20-N21,1.618
S20=O22,1.436
S20=O23,1.425
C9-C24,1.522
C24-C5,1.530
C19:C14,1.402

angle,value (degrees)
C1-C2-O3,122.0
C1-C2-N4,116.6
O3-C2-N4,121.4
C2-N4-C5,122.2
N4-C5-C6,109.6
N4-C5-C24,110.7
C6-C5-C24,110.8
C5-C6-C7,112.6
C6-C7-C8,111.7
C7-C8-C9,109.2
C8-C9-S10,110.5
C8-C9-C24,111.4
S10-C9-C24,111.1
C9-S10-O11,107.5

CC(=O)N[C@H]1CCC[C@@H](S(=O)(=O)Nc2cnccc2S(N)(=O)=O)C1

bond,length (Å)
C1-C2,1.508
C2=O3,1.226
C2-N4,1.351
N4-C5,1.464
C5-C6,1.524
C6-C7,1.526
C7-C8,1.527
C8-C9,1.524
C9-S10,1.786
S10=O11,1.426
S10=O12,1.426
S10-N13,1.644
N13-C14,1.404
C14:C15,1.403
C15:N16,1.328
N16:C17,1.336
C17:C18,1.385
C18:C19,1.392
C19-S20,1.773
S20-N21,1.641
S20=O22,1.428
S20=O23,1.426
C9-C24,1.525
C24-C5,1.525
C19:C14,1.400

angle,value (degrees)
C1-C2-O3,120.5
C1-C2-N4,115.6
O3-C2-N4,123.9
C2-N4-C5,126.6
N4-C5-C6,112.4
N4-C5-C24,111.3
C6-C5-C24,111.3
C5-C6-C7,110.0
C6-C7-C8,111.5
C7-C8-C9,110.3
C8-C9-S10,111.5
C8-C9-C24,113.1
S10-C9-C24,108.9
C9-S10-O11,106.9

N#Cc1cccc(OC(F)(F)F)c1

bond,length (Å)
N1#C2,1.158
C2-C3,1.435
C3:C4,1.396
C4:C5,1.385
C5:C6,1.393
C6:C7,1.388
C7-O8,1.386
O8-C9,1.349
C9-F10,1.316
C9-F11,1.333
C9-F12,1.332
C7:C13,1.386
C13:C3,1.392

angle,value (degrees)
N1-C2-C3,179.6
C2-C3-C4,119.9
C2-C3-C13,119.4
C4-C3-C13,120.7
C3-C4-C5,119.0
C4-C5-C6,121.2
C5-C6-C7,118.7
C6-C7-O8,125.0
C6-C7-C13,121.3
O8-C7-C13,113.6
C7-O8-C9,120.4
O8-C9-F10,107.3
O8-C9-F11,112.5
O8-C9-F12,112.5

N#Cc1ccc(CN(C=O)Cc2ccco2)cc1

bond,length (Å)
N1#C2,1.158
C2-C3,1.434
C3:C4,1.394
C4:C5,1.388
C5:C6,1.391
C6-C7,1.510
C7-N8,1.456
N8-C9,1.356
C9=O10,1.216
N8-C11,1.450
C11-C12,1.487
C12:C13,1.357
C13:C14,1.432
C14:C15,1.354
C15:O16,1.360
C6:C17,1.397
C17:C18,1.385
C18:C3,1.398
O16:C12,1.359

angle,value (degrees)
N1-C2-C3,179.5
C2-C3-C4,119.8
C2-C3-C18,120.0
C4-C3-C18,120.2
C3-C4-C5,119.5
C4-C5-C6,120.8
C5-C6-C7,120.8
C5-C6-C17,119.4
C7-C6-C17,119.9
C6-C7-N8,113.4
C7-N8-C9,119.5
C7-N8-C11,119.3
C9-N8-C11,121.2
N8-C9-O10,124.8

C=CC[C@H](C)Cc1cnncc1N

bond,length (Å)
C1=C2,1.333
C2-C3,1.496
C3-C4,1.535
C4-C5,1.522
C4-C6,1.538
C6-C7,1.497
C7:C8,1.393
C8:N9,1.330
N9:N10,1.334
N10:C11,1.324
C11:C12,1.402
C12-N13,1.381
C12:C7,1.390

angle,value (degrees)
C1-C2-C3,125.1
C2-C3-C4,112.0
C3-C4-C5,111.3
C3-C4-C6,110.3
C5-C4-C6,110.6
C4-C6-C7,112.8
C6-C7-C8,122.7
C6-C7-C12,121.7
C8-C7-C12,115.6
C7-C8-N9,125.8
C8-N9-N10,118.1
N9-N10-C11,119.6
N10-C11-C12,124.5
C11-C12-N13,120.9

COC(=O)C[C@H](C=O)S(C)(=O)=O

bond,length (Å)
C1-O2,1.435
O2-C3,1.333
C3=O4,1.207
C3-C5,1.506
C5-C6,1.520
C6-C7,1.520
C7=O8,1.204
C6-S9,1.798
S9-C10,1.761
S9=O11,1.435
S9=O12,1.433

angle,value (degrees)
C1-O2-C3,114.6
O2-C3-O4,124.2
O2-C3-C5,111.4
O4-C3-C5,124.3
C3-C5-C6,110.3
C5-C6-C7,112.8
C5-C6-S9,107.0
C7-C6-S9,108.7
C6-C7-O8,122.6
C6-S9-C10,104.3
C6-S9-O11,106.7
C6-S9-O12,107.4
C10-S9-O11,108.9
C10-S9-O12,108.4